Tautomeric equilibria (computed, isolated molecules, 298.15 K, from a machine-learned potential, ±0.4 kcal/mol):

tautomer A: tautomer B, ΔH (A to B) (kcal/mol), ΔG (A to B) (kcal/mol)
- OC=CC(O)CCO: O=CCC(O)CCO, -8.6, -8.1